## Computed heats of reaction (isolated molecules, 298.15 K, from a machine-learned potential, ±3 kJ/mol)

reaction                                                                        type                               ΔH (kJ/mol)
CC(C)(C)c1cscn1 + ClCl (chlorine) ⇌ CC(C)(C)c1ncsc1Cl + Cl (hydrogen chloride)  chlorination of the aromatic ring  -91.7